Calculated conformers (gas phase, atoms numbered as in the SMILES, hydrogens last, machine-learned potential, ±0.004 eV)

COB(O)c1nonc1OCc1ncncc1C(F)(F)F

conformer	shape	relative energy (eV)
1	C1-O2-B3-O4 0°; O2-B3-O4-H25 -179°; O2-B3-C5-N6 176°; N8-C9-O10-C11 3°; C9-O10-C11-C12 70°	0.000
2	C1-O2-B3-O4 -179°; O2-B3-O4-H25 -180°; O2-B3-C5-N6 3°; N8-C9-O10-C11 2°; C9-O10-C11-C12 -175°	0.133
3	C1-O2-B3-O4 -171°; O2-B3-O4-H25 178°; O2-B3-C5-N6 -148°; N8-C9-O10-C11 7°; C9-O10-C11-C12 71°	0.135
4	C1-O2-B3-O4 -177°; O2-B3-O4-H25 3°; O2-B3-C5-N6 38°; N8-C9-O10-C11 -160°; C9-O10-C11-C12 67°	0.233

C/C(=C/CF)B(O)O

conformer	shape	relative energy (eV)
1	C2-C3-C4-F5 74°; C1-C2-B6-O7 -31°; C2-B6-O7-H15 179°; C2-B6-O8-H16 -3°	0.000
2	C2-C3-C4-F5 178°; C1-C2-B6-O7 2°; C2-B6-O7-H15 0°; C2-B6-O8-H16 180°	0.069
3	C2-C3-C4-F5 76°; C1-C2-B6-O7 -33°; C2-B6-O7-H15 -2°; C2-B6-O8-H16 -4°	0.124

O/C(=C\C(F)(F)F)CC(F)(F)F

conformer	shape	relative energy (eV)
1	H13-O1-C2-C3 2°; C2-C3-C4-F5 -1°; O1-C2-C8-C9 79°; C2-C8-C9-F10 179°	0.000
2	H13-O1-C2-C3 -1°; C2-C3-C4-F5 1°; O1-C2-C8-C9 179°; C2-C8-C9-F10 -61°	0.018
3	H13-O1-C2-C3 168°; C2-C3-C4-F5 118°; O1-C2-C8-C9 64°; C2-C8-C9-F10 178°	0.157
4	H13-O1-C2-C3 -180°; C2-C3-C4-F5 122°; O1-C2-C8-C9 -180°; C2-C8-C9-F10 -180°	0.274

CSC[C@@H](CN)c1ccc(N)cc1

conformer	shape	relative energy (eV)
1	C1-S2-C3-C4 68°; S2-C3-C4-C5 63°; C3-C4-C5-N6 -174°; C4-C5-N6-H22 177°; C3-C4-C7-C8 -64°	0.000
2	C1-S2-C3-C4 -92°; S2-C3-C4-C5 -68°; C3-C4-C5-N6 -64°; C4-C5-N6-H22 168°; C3-C4-C7-C8 -93°	0.017
3	C1-S2-C3-C4 -100°; S2-C3-C4-C5 63°; C3-C4-C5-N6 62°; C4-C5-N6-H22 -175°; C3-C4-C7-C8 143°	0.026
4	C1-S2-C3-C4 -178°; S2-C3-C4-C5 173°; C3-C4-C5-N6 -174°; C4-C5-N6-H22 -179°; C3-C4-C7-C8 -57°	0.036
5	C1-S2-C3-C4 70°; S2-C3-C4-C5 63°; C3-C4-C5-N6 63°; C4-C5-N6-H22 51°; C3-C4-C7-C8 145°	0.044